Computed bonds broken and formed (isolated molecules, 298.15 K, bond dissociation enthalpies in kcal/mol, ±0.5 kcal/mol)

CC(=O)Nc1cc(C(N)=O)[nH]n1 + [H][H] → CC(=O)Nc1cc[nH]n1 + NC=O
Broken: C-C in CC(=O)Nc1cc(C(N)=O)[nH]n1 110.5, H-H in [H][H] 104.1
Formed: C-H in CC(=O)Nc1cc[nH]n1 119.5, C-H in NC=O 93.8
ΔH = 214.6 - 213.3 = 1.3 kcal/mol